# Effects of one substituent (calculated, gas phase, 298.15 K, from a machine-learned potential, ±0.5 kcal/mol)

## Bond dissociation enthalpy

substituent,molecule,product,bond dissociation enthalpy (kcal/mol)
phenyl,NC(=O)CCCCCc1ccccc1,NC(=O)CCC[CH]Cc1ccccc1 + [H],97.4
methoxy,COCCCCCC(N)=O,COC[CH]CCCC(N)=O + [H],98.2
acetyl,CC(=O)CCCCCC(N)=O,CC(=O)C[CH]CCCC(N)=O + [H],98.5
cyclopropyl,NC(=O)CCCCCC1CC1,NC(=O)CCC[CH]CC1CC1 + [H],98.7
nitro,NC(=O)CCCCC[N+](=O)[O-],NC(=O)CCC[CH]C[N+](=O)[O-] + [H],99.7

## Proton affinity

substituent,molecule,product,proton affinity (kcal/mol)
methylsulfonyl,CC(C)(C)COC(=O)C(O)S(C)(=O)=O,CC(C)(C)COC(=O)C([OH2+])S(C)(=O)=O,188.4
formyl,CC(C)(C)COC(=O)C(O)C=O,CC(C)(C)COC(=O)C([OH2+])C=O,193.6
carboxy,CC(C)(C)COC(=O)C(O)C(=O)O,CC(C)(C)COC(=O)C([OH2+])C(=O)O,193.6
hydroxymethyl,CC(C)(C)COC(=O)C(O)CO,CC(C)(C)COC(=O)C([OH2+])CO,197.6
acetyl,CC(=O)C(O)C(=O)OCC(C)(C)C,CC(=O)C([OH2+])C(=O)OCC(C)(C)C,199.4

substituent,molecule,product,proton affinity (kcal/mol)
acetoxy,CCC(N)C(=O)OCOC(C)=O,CCC(N)C(=[OH+])OCOC(C)=O,213.4
vinyl,C=CCOC(=O)C(N)CC,C=CCOC(=[OH+])C(N)CC,214.3
isopropyl,CCC(N)C(=O)OCC(C)C,CCC(N)C(=[OH+])OCC(C)C,214.8
hydroxymethyl,CCC(N)C(=O)OCCO,CCC(N)C(=[OH+])OCCO,214.8
cyclopropyl,CCC(N)C(=O)OCC1CC1,CCC(N)C(=[OH+])OCC1CC1,215.3